Reaction enthalpies from bond strengths, calculated (isolated molecules, 298.15 K, bond dissociation enthalpies in kcal/mol, ±0.5 kcal/mol)

CN(C)COC(=O)C(O)Cl + O → CN(C)COC(=O)O + OCCl: ΔH -0.4 kcal/mol
  broken: C-C in CN(C)COC(=O)C(O)Cl 86.5, O-H in O 118.6
  formed: C-O in CN(C)COC(=O)O 110.0, C-H in OCCl 95.5